## Computed bonds broken and formed (gas phase, 298.15 K, bond dissociation enthalpies in kJ/mol, ±2 kJ/mol)

CS(=O)(=O)CCCCCCl + hydrogen peroxide (OO) → CS(=O)(=O)CO + OCCCCCl; broken C-C in CS(=O)(=O)CCCCCCl 386.3, O-O in hydrogen peroxide (OO) 209.5; formed C-O in CS(=O)(=O)CO 406.3, C-O in OCCCCCl 394.7; ΔH 595.8 - 801.0 = -205.2 kJ/mol

N=C(Cl)CN + hydrogen chloride (Cl) → NCl + CC(=N)Cl; broken N-C in N=C(Cl)CN 332.1, Cl-H in hydrogen chloride (Cl) 431.1; formed N-Cl in NCl 256.4, C-H in CC(=N)Cl 397.0; ΔH 763.2 - 653.4 = 109.8 kJ/mol

CN(C)CC=CC(=O)CS(C)(=O)=O + hydrogen fluoride (F) → CS(=O)(=O)CC(=O)C=CF + trimethylamine (CN(C)C); broken C-C in CN(C)CC=CC(=O)CS(C)(=O)=O 393.8, F-H in hydrogen fluoride (F) 570.3; formed C-F in CS(=O)(=O)CC(=O)C=CF 516.8, C-H in trimethylamine (CN(C)C) 386.8; ΔH 964.1 - 903.6 = 60.5 kJ/mol